**Calculated geometry (isolated molecules, Å, at the energy minimum)**

42
C11H20BF2NO6S
B -0.893 0.172 -3.891
H 1.759 -0.157 -3.055
H -2.601 1.016 -3.505
H -1.802 -0.490 0.927
C -1.281 -1.202 0.286
H 0.725 -2.021 0.236
H 1.357 -0.393 -0.696
C 0.721 -0.781 1.960
C -0.012 -1.723 0.981
C 0.825 -0.126 4.761
H -0.519 -1.399 -1.705
H 0.600 -0.558 5.733
H -0.845 -1.182 -5.270
F -2.438 1.834 -1.496
H 1.896 -0.144 4.577
C -0.386 0.694 -1.325
S 0.026 -1.194 3.601
C 1.045 0.662 -0.710
H 1.906 1.512 -3.643
H 2.200 -1.986 2.266
H -1.533 1.724 0.263
H -0.499 0.949 1.726
H 2.213 1.363 0.736
C 0.565 0.724 1.726
F -0.695 3.030 -0.963
C -1.090 -0.659 -1.135
H 0.415 0.876 4.688
C 1.448 0.879 -2.888
C -1.254 1.816 -0.783
H -0.304 2.059 -2.988
O -1.380 -0.902 3.586
H -1.965 -2.047 0.198
H -2.072 -0.605 -1.606
O 2.098 -1.057 2.028
H 0.989 1.243 2.584
C -0.072 1.003 -2.828
O -0.248 -0.760 -4.647
O 1.890 1.326 -1.613
O 0.481 -2.530 3.884
N 1.217 1.303 0.568
H -0.258 -2.633 1.530
O -2.227 0.361 -4.099
SMILES: CS(=O)(=O)[C@@]1(O)CCC[C@@]2(C(F)F)[C@H](NC1)OC[C@H]2B(O)O

31
C9H16O4S2
C 1.150 -1.405 1.903
C 1.044 0.049 1.451
H 0.734 -2.664 0.198
C 1.052 0.234 -0.069
S -0.170 0.845 -2.358
H 1.611 -0.564 -0.558
C -1.821 1.040 -2.956
H -0.585 1.977 0.325
O -1.158 1.252 0.031
H 1.537 1.174 -0.331
H 0.134 0.490 1.854
C -1.133 -1.763 0.741
H 2.182 -1.750 1.803
O 0.748 2.907 1.471
C -1.136 -1.029 -0.602
H 0.095 -3.250 1.709
H -2.366 1.681 -2.270
H -2.288 0.067 -3.062
H -0.714 -1.684 -1.366
H 0.905 -1.449 2.965
O 0.429 2.151 -2.310
C 1.790 2.603 2.009
H -2.168 -0.810 -0.882
H -1.849 -2.581 0.655
H 2.477 3.354 2.421
S 2.393 0.980 2.233
H -1.713 1.518 -3.927
C -0.377 0.289 -0.622
C 0.233 -2.346 1.115
H -1.511 -1.108 1.529
O 0.472 -0.207 -3.098
SMILES: CS(=O)(=O)[C@@]1(O)CCCC[C@@H](SC=O)C1